## Binding of pairs of molecules, computed (gas phase, best geometry found, against the relaxed molecules far apart, ±0.1 kcal/mol)

pair: energy gained on contact (kcal/mol) | closest contact
C[S@@](=O)CCS with methanethiol, CS: 5.6 | O···H 2.30 Å
CS[C@@H](C)F with acetaldehyde, CC=O: 4.9 | H···O 2.46 Å
methylamine, CN with naphthalene, c1ccc2ccccc2c1: 4.0 | H···C 2.68 Å
N=C/C=C/Cl with dimethyl ether, COC: 4.4 | H···O 2.14 Å
pyridinium, c1cc[nH+]cc1 with formaldehyde, C=O: 16.4 | H···O 1.77 Å
dimethyl sulfide, CSC with 2-hydroxypyridine, Oc1ccccn1: 6.4 | S···H 2.28 Å

20
C[S@@](=O)CCS and CS, energy gained on contact 5.6 kcal/mol
C -1.396 -1.441 1.663
S 0.307 -1.386 1.103
O 0.285 -1.583 -0.374
C 0.534 0.391 1.364
C 1.753 0.871 0.597
S 3.326 0.171 1.165
H -1.441 -1.105 2.698
H -1.723 -2.475 1.593
H -1.997 -0.807 1.013
H -0.360 0.893 0.990
H 0.644 0.548 2.437
H 1.854 1.948 0.722
H 1.630 0.665 -0.463
H 3.156 -1.041 0.625
C -0.739 0.432 -2.720
S -1.936 0.952 -1.467
H -1.239 0.168 -3.646
H -0.251 -0.443 -2.299
H -0.002 1.210 -2.897
H -2.405 2.031 -2.102

19
CS[C@@H](C)F and CC=O, energy gained on contact 4.9 kcal/mol
C -0.106 2.045 -1.433
S 1.010 1.261 -0.256
C -0.130 1.091 1.117
C 0.499 0.288 2.227
F -0.473 2.347 1.612
H -0.952 1.392 -1.641
H 0.459 2.217 -2.345
H -0.450 2.998 -1.040
H -1.052 0.640 0.752
H -0.185 0.246 3.072
H 0.701 -0.726 1.888
H 1.430 0.750 2.549
C 0.224 -2.530 -0.599
C -0.547 -1.485 -1.342
O -1.602 -1.025 -0.971
H 1.234 -2.165 -0.414
H 0.309 -3.421 -1.222
H -0.271 -2.778 0.336
H -0.099 -1.146 -2.291

25
CN and c1ccc2ccccc2c1, energy gained on contact 4.0 kcal/mol
C 2.005 -0.722 1.379
N 2.260 0.705 1.191
H 2.907 -1.200 1.759
H 1.181 -0.953 2.061
H 1.774 -1.171 0.415
H 2.446 1.144 2.083
H 1.434 1.156 0.819
C -0.769 -2.445 -0.859
C -0.039 -1.905 -1.942
C 0.130 -0.549 -2.054
C -0.423 0.330 -1.090
C -0.259 1.735 -1.177
C -0.789 2.561 -0.220
C -1.510 2.020 0.869
C -1.687 0.665 0.975
C -1.152 -0.213 -0.000
C -1.312 -1.618 0.089
H -0.894 -3.516 -0.781
H 0.389 -2.567 -2.682
H 0.691 -0.131 -2.880
H 0.301 2.144 -2.007
H -0.655 3.631 -0.293
H -1.922 2.681 1.619
H -2.238 0.247 1.807
H -1.868 -2.028 0.922